# Isomers (computed, isolated molecules, 298.15 K)

## C4H4ClNO2 (±0.4 kcal/mol)

isomer                      ΔH relative to the lowest isomer listed (kcal/mol)
O=[N+]([O-])[C@@H]1C=C1CCl  116.2
O=[N+]([O-])/C=C/C=C/Cl     88.5
C#CCN(Cl)C(=O)O             57.6
COc1cc(Cl)no1               50.4
OCc1coc(Cl)n1               21.9
OCc1nc(Cl)co1               20.3
N#CCC(=O)OCCl               8.8
N#C[C@@H](CCl)C(=O)O        0.0

## C4H5BO4 (±0.4 kcal/mol)

isomer                  ΔH relative to the lowest isomer listed (kcal/mol)
O=C(O)C1=C[C@@H]1B(O)O  36.1
O=C(O)[C@@H]1C=C1B(O)O  23.7
C=CC(=O)C(=O)B(O)O      16.2
O=C(O)CC#CB(O)O         9.5
OB(O)c1ccc(O)o1         0.0

## C9H17NOS2 (±0.6 kcal/mol)

isomer                              ΔH relative to the lowest isomer listed (kcal/mol)
CCO[C@@H]1SCS[C@H]2CNCC[C@@H]21     9.4
CC(C)[C@@]12CCS[C@@H]1N[C@H](O)SC2  0.0

## C11H11N (±0.2 kcal/mol)

isomer                ΔH relative to the lowest isomer listed (kcal/mol)
C#CC/C=C\c1cccc(N)c1  1.6
C#CC/C=C/c1cccc(N)c1  0.0